**Reaction energies (calculated, gas phase, 298.15 K, ±3 kJ/mol)**

reaction: type; heat of reaction (kJ/mol); ΔG (kJ/mol)
COP(OC)OCC1CC1 + ClCl ⇌ COP(OC)OCC1CC1Cl + Cl: chlorination of a saturated carbon; -117; -115
COP(OC)OCC1CC1 + ClCl ⇌ COP(OC)OCC1(Cl)CC1 + Cl: chlorination of a saturated carbon; -123; -120
COP(OC)OCC1CC1 + [H][H] ⇌ CCCCOP(OC)OC: opening of the three-membered ring with hydrogen; -152; -120
COP(OC)OCC1CC1 + [H][H] ⇌ COP(OC)OCC(C)C: opening of the three-membered ring with hydrogen; -160; -127
COP(OC)OCC=O + O ⇌ COP(OC)OCC(O)O: hydration of the carbonyl group; -42; 7
COP(OC)OCC=O + ClCl ⇌ COP(OCCl)OCC=O + Cl: chlorination of a saturated carbon; -124; -121
COP(OC)OCC=O + [H][H] ⇌ COP(OC)OCCO: hydrogenation of the C=O bond; -90; -53
COP(OC)OCC=O + C#N ⇌ COP(OC)OCC(O)C#N: addition of hydrogen cyanide to the carbonyl group; -72; -22
COP(OC)OCCC(=O)O + C ⇌ CCCOP(OC)OC + O=CO: exchange of groups with methane; 43; 33
COP(OC)OCCC(=O)O ⇌ CCOP(OC)OC + O=C=O: loss of carbon dioxide; -25; -73
COP(OC)OCCC(=O)O + CO ⇌ COC(=O)CCOP(OC)OC + O: esterification with methanol; -21; -15
COP(OC)OCCC(=O)O + ClCl ⇌ COP(OC)OCC(Cl)C(=O)O + Cl: chlorination of a saturated carbon; -99; -96
COP(OC)OCCCO + ClCl ⇌ COP(OC)OC(Cl)CCO + Cl: chlorination of a saturated carbon; -131; -130
COP(OC)OCCCO + ClCl ⇌ COP(OCCl)OCCCO + Cl: chlorination of a saturated carbon; -127; -123
COP(OC)OCCCO + C ⇌ CCO + CCOP(OC)OC: exchange of groups with methane; 17; 4
COP(OC)OCCCO + C ⇌ CCCOP(OC)OC + CO: exchange of groups with methane; 28; 17
COP(OC)OCCF + C ⇌ CCOP(OC)OC + CF: exchange of groups with methane; 22; 15
COP(OC)OCCF + C ⇌ CCF + COP(OC)OC: exchange of groups with methane; 20; 9
COP(OC)OCCF + ClCl ⇌ COP(OC)OC(Cl)CF + Cl: chlorination of a saturated carbon; -126; -124
COP(OC)OCCF + ClCl ⇌ COP(OC)OCC(F)Cl + Cl: chlorination of a saturated carbon; -128; -126
COP(OC)OCCN + C ⇌ CCOP(OC)OC + CN: exchange of groups with methane; 21; 13
COP(OC)OCCN + ClCl ⇌ COP(OCCl)OCCN + Cl: chlorination of a saturated carbon; -128; -121
COP(OC)OCCN + ClCl ⇌ COP(OC)OC(Cl)CN + Cl: chlorination of a saturated carbon; -141; -135
COP(OC)OCCN + C ⇌ CCN + COP(OC)OC: exchange of groups with methane; 27; 17
COP(OC)OCCO + ClCl ⇌ COP(OC)OC(Cl)CO + Cl: chlorination of a saturated carbon; -131; -128
COP(OC)OCCO + C ⇌ CCOP(OC)OC + CO: exchange of groups with methane; 33; 22
COP(OC)OCCO ⇌ COP(OC)OCC=O + [H][H]: loss of hydrogen from the alcohol; 90; 53
COP(OC)OCCO ⇌ C=COP(OC)OC + O: loss of water; 38; -12
COP(OC)OCCc1ccccc1 + ClCl ⇌ COP(OC)OCCc1ccc(Cl)cc1 + Cl: chlorination of the aromatic ring; -123; -120
COP(OC)OCCc1ccccc1 + O[N+](=O)[O-] ⇌ COP(OC)OCCc1ccc([N+](=O)[O-])cc1 + O: nitration of the aromatic ring with nitric acid; -129; -123
COP(OC)OCCc1ccccc1 + ClCl ⇌ COP(OCCl)OCCc1ccccc1 + Cl: chlorination of a saturated carbon; -124; -121
COP(OC)OCCc1ccccc1 + ClCl ⇌ COP(OC)OC(Cl)Cc1ccccc1 + Cl: chlorination of a saturated carbon; -136; -135
COP(OC)OCCl + O ⇌ COP(OC)OCO + Cl: exchange of chlorine for hydroxyl; -2; 1
COP(OC)OCCl + ClCl ⇌ COP(OCCl)OCCl + Cl: chlorination of a saturated carbon; -124; -120
COP(OC)OCCl + ClCl ⇌ COP(OC)OC(Cl)Cl + Cl: chlorination of a saturated carbon; -114; -111
COP(OC)OCN + ClCl ⇌ COP(OC)OC(N)Cl + Cl: chlorination of a saturated carbon; -137; -133
COP(OC)OCN + ClCl ⇌ COP(OCN)OCCl + Cl: chlorination of a saturated carbon; -127; -121
COP(OC)OCO ⇌ COP(OC)OC=O + [H][H]: loss of hydrogen from the alcohol; 28; -8
COP(OC)OCO + ClCl ⇌ COP(OC)OC(O)Cl + Cl: chlorination of a saturated carbon; -134; -133
COP(OC)OCO + ClCl ⇌ COP(OCO)OCCl + Cl: chlorination of a saturated carbon; -127; -122
COP(OC)OCOC(C)=O + O ⇌ CC(=O)O + COP(OC)OCO: hydrolysis of the C(=O)-O bond; 1; -7
COP(OC)OCOC(C)=O + C ⇌ CC + COP(OC)OCOC=O: exchange of groups with methane; 43; 42
COP(OC)OCOC(C)=O + ClCl ⇌ COP(OCCl)OCOC(C)=O + Cl: chlorination of a saturated carbon; -128; -125
COP(OC)OCOC(C)=O + ClCl ⇌ COP(OC)OCOC(=O)CCl + Cl: chlorination of a saturated carbon; -94; -91